Reaction energies, computed (isolated molecules, 298.15 K, machine-learned potential, ±0.7 kcal/mol)

reaction	ΔH (kcal/mol)
N#CC=C=C[SiH3] + Cl (hydrogen chloride) -> N#CC(Cl)C=C[SiH3]	-16.6
N#CC=C=C[SiH3] + [H][H] (hydrogen) -> N#CC=CC[SiH3]	-41.0
C=COC(C#CC)C=CB(O)O + C=CC=C (1,3-butadiene) -> CC#CC(C=CB(O)O)OC1CC=CCC1	-38.6
C=COC(C#CC)C=CB(O)O + [H][H] (hydrogen) -> CC#CC(C=CB(O)O)OCC	-27.3
NC(CO)C1CC1F + [H][H] (hydrogen) -> CC(F)CC(N)CO	-41.7
NC(CO)C1CC1F -> NC(C=O)C1CC1F + [H][H] (hydrogen)	19.5
N#CC(CC(F)F)N=O + O (water) -> NC(=O)C(CC(F)F)N=O	-23.1
N#CC(CC(F)F)N=O + C (methane) -> CCC(F)F + N#CCN=O	2.7
CC(=O)NCC(=O)CS(C)(=O)=O + NO (hydroxylamine) -> CC(=O)NCC(CS(C)(=O)=O)=NO + O (water)	-12.3
CC(=O)NCC(=O)CS(C)(=O)=O + CO (methanol) -> COC(O)(CNC(C)=O)CS(C)(=O)=O	-11.4
O=NOc1ccc([N+](=O)[O-])cc1 + ClCl (chlorine) -> O=NOc1ccc([N+](=O)[O-])cc1Cl + Cl (hydrogen chloride)	-25.9
O=NOc1ccc([N+](=O)[O-])cc1 + O[N+](=O)[O-] (nitric acid) -> O=NOc1ccc([N+](=O)[O-])cc1[N+](=O)[O-] + O (water)	-22.3
N#Cc1cc(Br)oc1C#N + ClCl (chlorine) -> N#Cc1oc(Br)c(Cl)c1C#N + Cl (hydrogen chloride)	-23.5
NCc1cccc(OC[N+](=O)[O-])c1 + 3 [H][H] (hydrogen) -> NCOc1cccc(CN)c1 + 2 O (water)	-109.9
NCc1cccc(OC[N+](=O)[O-])c1 + ClCl (chlorine) -> NC(Cl)c1cccc(OC[N+](=O)[O-])c1 + Cl (hydrogen chloride)	-33.0